Conformers (computed, gas phase, atoms numbered as in the SMILES, hydrogens last, machine-learned potential, ±0.4 kJ/mol):

**C(C[C@@H]1CCSC[C@H]2CC[C@@H]2S1)C[C@@H]1CCN[C@@H]2CCCC[C@H]12**

conformer: shape, relative energy (kJ/mol)
1: C13-C1-C2-C3 90°; C1-C2-C3-C4 -176°; C2-C1-C13-C14 -61°; C1-C13-C14-C15 -60°, 0.00
2: C13-C1-C2-C3 -65°; C1-C2-C3-C4 -153°; C2-C1-C13-C14 -59°; C1-C13-C14-C15 -64°, 0.28
3: C13-C1-C2-C3 -61°; C1-C2-C3-C4 -62°; C2-C1-C13-C14 -87°; C1-C13-C14-C15 -167°, 0.72
4: C13-C1-C2-C3 172°; C1-C2-C3-C4 56°; C2-C1-C13-C14 -61°; C1-C13-C14-C15 -54°, 1.07
5: C13-C1-C2-C3 174°; C1-C2-C3-C4 -176°; C2-C1-C13-C14 61°; C1-C13-C14-C15 -95°, 2.44

**NS(=O)(=O)[C@@H]1Cc2ncc(C(=O)Oc3ccccc3)nc21**

1: H22-N1-S2-O3 -40°; N1-S2-C5-C6 159°; C9-C10-C11-O12 0°; C10-C11-O13-C14 180°; C11-O13-C14-C15 -71°, 0.00
2: H22-N1-S2-O3 14°; N1-S2-C5-C6 166°; C9-C10-C11-O12 0°; C10-C11-O13-C14 -180°; C11-O13-C14-C15 115°, 1.98
3: H22-N1-S2-O3 54°; N1-S2-C5-C6 158°; C9-C10-C11-O12 -178°; C10-C11-O13-C14 180°; C11-O13-C14-C15 -123°, 2.60
4: H22-N1-S2-O3 -173°; N1-S2-C5-C6 158°; C9-C10-C11-O12 178°; C10-C11-O13-C14 179°; C11-O13-C14-C15 112°, 2.76
5: H22-N1-S2-O3 -6°; N1-S2-C5-C6 55°; C9-C10-C11-O12 -5°; C10-C11-O13-C14 180°; C11-O13-C14-C15 58°, 5.43